## Conformers of CC(=O)[C@@H]1CC[C@H](Cl)[C@@H](SCc2n[nH]c(F)n2)C1 (computed, gas phase, atoms numbered as in the SMILES, hydrogens last, machine-learned potential, ±0.1 kcal/mol)

conformer,shape,relative energy (kcal/mol)
1,C1-C2-C4-C5 -76°; C7-C9-S10-C11 180°; C9-S10-C11-C12 46°; S10-C11-C12-N13 -116°; C2 on C4 axial; Cl8 on C7 equatorial; S10 on C9 equatorial,0.00
2,C1-C2-C4-C5 172°; C7-C9-S10-C11 80°; C9-S10-C11-C12 -66°; S10-C11-C12-N13 110°; C2 on C4 axial; Cl8 on C7 equatorial; S10 on C9 equatorial,1.03
3,C1-C2-C4-C5 -52°; C7-C9-S10-C11 -126°; C9-S10-C11-C12 -58°; S10-C11-C12-N13 107°,2.27
4,C1-C2-C4-C5 -149°; C7-C9-S10-C11 -176°; C9-S10-C11-C12 42°; S10-C11-C12-N13 61°,2.74
5,C1-C2-C4-C5 174°; C7-C9-S10-C11 48°; C9-S10-C11-C12 166°; S10-C11-C12-N13 -110°; C2 on C4 axial; Cl8 on C7 equatorial; S10 on C9 equatorial,2.85